One bond to hydrogen stretched or pressed, computed positions (Å) and forces (eV/Å, ±0.009). Atoms in the order of the SMILES, hydrogens last

molecule,bond,relaxed length (Å),length (Å),"force on H, away from its neighbour (eV/Å)",energy above the relaxed shape (eV)
O=C1N[C@@H](S)[C@H]1Cl,C4–H9,1.090,1.417,-4.333,0.970
CC(C)/N=C\C=C\C(F)F,C7–H20,1.083,1.192,-2.773,0.167
OC/N=C\C=C\B(O)O,C6–H15,1.086,1.194,-2.703,0.162
N#CC1C=CC=CC=C1,C8–H15,1.083,1.408,-4.701,1.031
CCC(C)(C)Cc1ccccc1,C2–H17,1.093,1.203,-2.538,0.154
N#CC[C@@H]1C[C@H]1/C=C\c1ccco1,C7–H20,1.085,1.193,-2.704,0.163
C=CO[C@@H](/C=C\C#N)CC(=O)O,C1–H13,1.079,0.949,6.772,0.385
COC(=O)/C=C\C=C\C=O,C6–H15,1.084,0.954,6.616,0.380

O=C1N[C@@H](S)[C@H]1Cl

atom x y z Fx Fy Fz
O1 -2.191 0.143 -1.246 0.018 0.023 0.012
C2 -1.093 0.022 -0.789 -0.002 -0.102 0.008
N3 0.101 0.654 -1.013 0.309 -0.141 0.159
C4 0.875 -0.083 -0.024 2.517 -1.906 -1.597
S5 1.668 0.860 1.278 0.173 -0.188 -0.204
C6 -0.430 -0.900 0.258 0.129 -0.114 -0.082
Cl7 -1.132 -0.824 1.861 0.021 0.012 -0.002
H8 0.360 1.401 -1.636 0.025 -0.004 -0.003
H9 1.907 -0.876 -0.585 -3.132 2.431 1.749
H10 0.543 1.356 1.808 -0.051 -0.009 -0.035
H11 -0.370 -1.940 -0.044 -0.008 -0.002 -0.004

CC(C)/N=C\C=C\C(F)F

atom x y z Fx Fy Fz
C1 -1.587 -0.834 -2.529 -0.004 0.033 0.008
C2 -0.873 -0.098 -1.408 -0.011 -0.008 -0.019
C3 -0.992 1.412 -1.573 -0.014 0.000 -0.002
N4 -1.503 -0.475 -0.146 0.013 0.001 0.023
C5 -0.816 -0.516 0.927 -0.037 -0.002 -0.016
C6 0.607 -0.211 1.115 -0.100 -0.046 0.117
C7 1.175 -0.286 2.321 -1.306 -0.705 2.050
C8 2.611 0.032 2.540 -0.054 -0.029 0.132
F9 2.733 1.039 3.446 0.010 -0.007 -0.020
F10 3.252 -1.044 3.068 0.009 0.011 -0.011
H11 -1.525 -1.910 -2.385 0.004 -0.017 0.003
H12 -1.141 -0.586 -3.492 -0.002 -0.002 -0.004
H13 -2.639 -0.552 -2.544 0.008 -0.005 -0.003
H14 0.184 -0.380 -1.429 0.008 0.005 -0.001
H15 -2.039 1.707 -1.509 0.003 -0.002 -0.002
H16 -0.444 1.938 -0.791 0.003 0.000 0.000
H17 -0.602 1.722 -2.542 0.002 -0.005 0.005
H18 -1.347 -0.797 1.836 0.017 0.008 -0.009
H19 1.201 0.098 0.265 0.031 0.007 -0.005
H20 0.559 -0.615 3.287 1.437 0.766 -2.245
H21 3.132 0.328 1.630 -0.018 -0.005 -0.002

OC/N=C\C=C\B(O)O

atom x y z Fx Fy Fz
O1 -3.235 -2.370 0.722 0.012 0.008 -0.012
C2 -2.178 -1.567 0.261 -0.011 -0.032 0.008
N3 -2.235 -0.278 0.915 0.021 -0.001 -0.005
C4 -1.240 0.517 0.829 -0.054 -0.011 0.015
C5 0.022 0.298 0.124 -0.012 0.145 0.092
C6 1.004 1.216 0.130 -0.407 2.073 1.254
B7 2.355 1.011 -0.616 0.053 0.099 0.028
O8 3.282 2.008 -0.522 -0.023 -0.005 -0.001
O9 2.532 -0.148 -1.317 -0.024 -0.001 0.009
H10 -3.936 -1.764 0.973 -0.004 0.003 0.005
H11 -2.251 -1.419 -0.822 0.007 0.003 0.004
H12 -1.256 -2.108 0.484 -0.013 0.014 -0.007
H13 -1.337 1.477 1.334 0.016 -0.003 -0.006
H14 0.161 -0.629 -0.420 0.028 0.006 -0.014
H15 0.820 2.228 0.737 0.403 -2.293 -1.374
H16 4.101 1.859 -0.994 0.014 -0.008 -0.004
H17 3.375 -0.238 -1.762 -0.005 0.004 0.007

N#CC1C=CC=CC=C1

atom x y z Fx Fy Fz
N1 0.331 0.884 -3.663 -0.001 0.000 0.021
C2 0.213 0.712 -2.526 -0.014 -0.008 -0.029
C3 0.068 0.472 -1.091 0.016 0.047 0.093
C4 1.319 -0.113 -0.488 0.014 -0.012 0.015
C5 1.463 -0.150 0.848 0.037 -0.015 -0.027
C6 0.435 0.212 1.798 0.029 -0.045 -0.061
C7 -0.899 0.018 1.631 -0.333 -0.191 0.093
C8 -1.521 -0.586 0.473 -3.236 -2.197 0.672
C9 -1.075 -0.463 -0.788 -0.352 -0.272 -0.012
H10 -0.133 1.431 -0.602 0.007 0.013 -0.008
H11 2.092 -0.484 -1.147 -0.003 0.006 0.009
H12 2.408 -0.488 1.255 -0.012 0.006 -0.004
H13 0.769 0.548 2.771 -0.013 0.020 0.004
H14 -1.540 0.211 2.481 0.005 0.021 -0.008
H15 -2.666 -1.372 0.702 3.833 2.614 -0.761
H16 -1.527 -1.013 -1.601 0.024 0.009 0.003

CCC(C)(C)Cc1ccccc1

atom x y z Fx Fy Fz
C1 0.102 1.971 -1.973 0.097 0.056 0.024
C2 0.943 1.311 -0.887 1.924 1.096 0.148
C3 0.322 1.268 0.517 0.103 0.099 -0.005
C4 -0.070 2.672 0.973 0.013 0.002 0.023
C5 1.371 0.717 1.480 0.019 -0.005 0.043
C6 -0.950 0.391 0.558 -0.019 -0.007 -0.022
C7 -0.755 -1.061 0.210 -0.002 -0.007 0.001
C8 -0.456 -1.999 1.200 0.000 0.027 -0.006
C9 -0.255 -3.337 0.884 0.006 -0.009 0.019
C10 -0.356 -3.765 -0.435 -0.002 -0.017 -0.028
C11 -0.665 -2.846 -1.431 0.001 0.032 0.024
C12 -0.864 -1.507 -1.108 0.010 -0.047 0.002
H13 0.614 1.913 -2.933 -0.006 -0.001 0.003
H14 -0.076 3.023 -1.759 -0.001 -0.001 -0.009
H15 -0.868 1.489 -2.091 0.000 -0.016 0.021
H16 1.188 0.290 -1.187 0.096 0.047 0.007
H17 1.991 1.895 -0.802 -2.206 -1.242 -0.182
H18 0.780 3.354 0.898 -0.012 -0.015 0.000
H19 -0.885 3.079 0.375 -0.005 0.000 0.002
H20 -0.397 2.656 2.015 0.001 -0.001 -0.020
H21 0.967 0.627 2.490 -0.002 -0.003 -0.011
H22 2.231 1.389 1.522 -0.018 -0.006 -0.009
H23 1.724 -0.265 1.166 -0.003 0.002 -0.002
H24 -1.696 0.825 -0.112 0.011 -0.009 0.016
H25 -1.363 0.460 1.568 0.009 0.008 -0.015
H26 -0.382 -1.674 2.231 -0.003 -0.006 -0.007
H27 -0.024 -4.046 1.667 -0.003 0.004 -0.004
H28 -0.202 -4.806 -0.683 -0.003 0.013 0.005
H29 -0.757 -3.169 -2.458 0.000 -0.005 -0.006
H30 -1.113 -0.803 -1.890 -0.004 0.011 -0.007

N#CC[C@@H]1C[C@H]1/C=C\c1ccco1

atom x y z Fx Fy Fz
N1 -1.219 2.738 2.329 0.029 -0.038 0.010
C2 -0.507 1.878 2.632 -0.041 0.046 -0.019
C3 0.410 0.795 2.984 0.007 -0.009 0.026
C4 1.392 0.477 1.876 -0.008 0.034 0.003
C5 1.910 1.539 0.960 -0.040 0.013 0.035
C6 0.949 0.494 0.433 0.148 -0.035 0.014
C7 1.466 -0.550 -0.464 2.357 -0.553 0.279
C8 0.801 -1.230 -1.413 0.145 -0.041 0.002
C9 -0.588 -1.137 -1.800 -0.004 0.019 0.016
C10 -1.272 -1.789 -2.786 0.029 0.009 0.029
C11 -2.620 -1.327 -2.723 -0.019 0.049 0.040
C12 -2.660 -0.431 -1.705 -0.008 -0.044 -0.057
O13 -1.436 -0.302 -1.131 0.025 -0.003 0.009
H14 0.943 1.090 3.890 -0.010 -0.004 -0.018
H15 -0.187 -0.084 3.226 0.011 0.000 0.001
H16 2.086 -0.307 2.143 0.009 -0.014 -0.008
H17 1.521 2.541 1.072 0.003 -0.009 0.001
H18 2.941 1.472 0.648 0.015 -0.009 -0.021
H19 -0.059 0.835 0.256 -0.002 -0.014 -0.019
H20 2.621 -0.815 -0.323 -2.617 0.604 -0.315
H21 1.353 -1.961 -1.989 -0.014 0.005 0.004
H22 -0.853 -2.507 -3.468 0.004 -0.013 -0.013
H23 -3.446 -1.618 -3.346 -0.009 -0.005 -0.006
H24 -3.440 0.174 -1.283 -0.012 0.010 0.006

C=CO[C@@H](/C=C\C#N)CC(=O)O

atom x y z Fx Fy Fz
C1 -0.859 1.184 2.217 2.762 5.801 1.193
C2 0.016 1.779 1.410 0.055 0.162 0.070
O3 0.506 1.331 0.221 -0.017 -0.032 -0.004
C4 0.028 0.072 -0.237 -0.001 0.037 -0.005
C5 -1.335 0.238 -0.840 0.002 -0.011 0.020
C6 -2.370 -0.586 -0.652 0.000 0.002 0.009
C7 -2.292 -1.727 0.208 0.005 -0.049 0.046
N8 -2.235 -2.647 0.911 -0.002 0.044 -0.042
C9 1.023 -0.384 -1.287 0.017 0.008 -0.005
C10 2.366 -0.676 -0.669 0.000 0.017 -0.012
O11 2.548 -1.026 0.464 -0.007 -0.008 0.011
O12 3.361 -0.532 -1.565 0.017 -0.007 0.005
H13 -1.259 0.341 2.044 -2.849 -6.013 -1.258
H14 -1.119 1.686 3.135 0.053 0.072 -0.025
H15 0.454 2.738 1.644 0.005 -0.010 -0.020
H16 0.019 -0.645 0.585 -0.007 -0.012 0.022
H17 -1.459 1.095 -1.490 -0.003 0.015 -0.012
H18 -3.318 -0.417 -1.142 -0.002 0.001 -0.001
H19 1.131 0.368 -2.068 -0.001 -0.011 0.019
H20 0.672 -1.304 -1.756 -0.010 -0.010 -0.007
H21 4.177 -0.772 -1.107 -0.019 0.004 -0.007

COC(=O)/C=C\C=C\C=O

atom x y z Fx Fy Fz
C1 2.696 1.197 -2.349 0.000 0.003 -0.019
O2 1.272 1.240 -2.204 0.024 0.011 -0.028
C3 0.807 0.609 -1.114 -0.028 0.008 -0.001
O4 1.524 0.050 -0.318 0.001 -0.008 0.012
C5 -0.666 0.714 -1.062 0.156 -0.029 0.034
C6 -1.445 0.193 -0.097 6.279 -0.907 0.527
C7 -1.010 -0.560 1.062 0.145 -0.011 -0.002
C8 -1.884 -1.036 1.967 -0.001 0.004 -0.028
C9 -1.414 -1.796 3.129 0.035 0.022 -0.028
O10 -2.148 -2.250 3.978 -0.025 -0.020 0.032
H11 2.912 1.736 -3.264 -0.009 -0.008 0.015
H12 3.174 1.674 -1.498 0.004 0.006 0.008
H13 3.037 0.168 -2.417 -0.003 0.001 -0.003
H14 -1.118 1.261 -1.876 -0.022 0.001 -0.011
H15 -2.386 0.329 -0.175 -6.525 0.945 -0.545
H16 0.050 -0.732 1.187 0.002 -0.016 0.021
H17 -2.952 -0.883 1.874 -0.018 -0.004 0.016
H18 -0.320 -1.935 3.188 -0.016 0.003 -0.002